Calculated conformers (isolated molecules, atoms numbered as in the SMILES, hydrogens last, ±0.4 kJ/mol):

**CC(=O)Nc1ccc(S(C)(=O)=O)nc1**

conformer: shape | energy above the lowest (kJ/mol)
1: C1-C2-N4-C5 -177°; C2-N4-C5-C6 -3°; C7-C8-S9-C10 129° | 0.0
2: C1-C2-N4-C5 177°; C2-N4-C5-C6 -175°; C7-C8-S9-C10 136° | 3.4
3: C1-C2-N4-C5 -2°; C2-N4-C5-C6 -139°; C7-C8-S9-C10 -134° | 15.8

**CC(=O)Nc1ccc(S)nc1**

1: C1-C2-N4-C5 176°; C2-N4-C5-C6 3°; C7-C8-S9-H18 -180° | 0.0
2: C1-C2-N4-C5 -177°; C2-N4-C5-C6 0°; C7-C8-S9-H18 -1° | 3.3
3: C1-C2-N4-C5 -178°; C2-N4-C5-C6 179°; C7-C8-S9-H18 180° | 4.5
4: C1-C2-N4-C5 4°; C2-N4-C5-C6 -54°; C7-C8-S9-H18 -179° | 12.7
5: C1-C2-N4-C5 0°; C2-N4-C5-C6 -180°; C7-C8-S9-H18 -179° | 19.9

**CC(=O)Oc1ccc(C#N)nc1**

1: C1-C2-O4-C5 178°; C2-O4-C5-C6 122° | 0.0
2: C1-C2-O4-C5 -2°; C2-O4-C5-C6 97° | 20.8

**CC(=O)Oc1ccc(C(C)=O)cn1**

1: C1-C2-O4-C5 180°; C2-O4-C5-C6 62°; C7-C8-C9-C10 -176° | 0.0
2: C1-C2-O4-C5 -179°; C2-O4-C5-C6 -80°; C7-C8-C9-C10 178° | 0.3
3: C1-C2-O4-C5 180°; C2-O4-C5-C6 65°; C7-C8-C9-C10 -2° | 3.4
4: C1-C2-O4-C5 -31°; C2-O4-C5-C6 149°; C7-C8-C9-C10 -179° | 10.7
5: C1-C2-O4-C5 30°; C2-O4-C5-C6 -148°; C7-C8-C9-C10 -3° | 13.8

**CC(=O)Oc1ccc(C(F)(F)F)nc1**

1: C1-C2-O4-C5 -180°; C2-O4-C5-C6 125°; C7-C8-C9-F10 0° | 0.0
2: C1-C2-O4-C5 -180°; C2-O4-C5-C6 89°; C7-C8-C9-F10 55° | 4.3
3: C1-C2-O4-C5 0°; C2-O4-C5-C6 -92°; C7-C8-C9-F10 5° | 20.0

**CC(=O)Oc1ccc(C2CC2)cn1**

1: C1-C2-O4-C5 -178°; C2-O4-C5-C6 -70°; C7-C8-C9-C10 36° | 0.0
2: C1-C2-O4-C5 -178°; C2-O4-C5-C6 -72°; C7-C8-C9-C10 125° | 3.6
3: C1-C2-O4-C5 179°; C2-O4-C5-C6 71°; C7-C8-C9-C10 126° | 3.8
4: C1-C2-O4-C5 -21°; C2-O4-C5-C6 137°; C7-C8-C9-C10 -33° | 10.5
5: C1-C2-O4-C5 -20°; C2-O4-C5-C6 135°; C7-C8-C9-C10 146° | 12.5